Electron affinities of radicals (computed, isolated molecules, 298.15 K, ±0.6 kcal/mol)

radical: anion; electron affinity (kcal/mol)
[CH2]C(=O)Oc1coc(OC)n1: [CH2-]C(=O)Oc1coc(OC)n1; 51.0
[CH2]S(=O)(=O)N1CCC([N+](=O)[O-])CC1=O: [CH2-]S(=O)(=O)N1CCC([N+](=O)[O-])CC1=O; 64.1
CC(C)(C)C1=c2ncccc2=N[N]1: CC(C)(C)c1[n-]nc2cccnc12; 68.7
CS(=O)(=O)N1CCC([N+](=O)[O-])[CH]C1=O: CS(=O)(=O)N1CCC([N+](=O)[O-])[CH-]C1=O; 69.6